Calculated conformers of CC(C)c1ccccc1/N=N/[C@@H]1C[C@@H](Cl)SCS1 (isolated molecules, atoms numbered as in the SMILES, hydrogens last, ±0.1 kcal/mol)

conformer: shape | ΔE (kcal/mol)
- 1: C1-C2-C4-C5 60°; C8-C9-N10-N11 -5°; N10-N11-C12-C13 -130°; N11 on C12 equatorial; Cl15 on C14 axial | 0.00
- 2: C1-C2-C4-C5 114°; C8-C9-N10-N11 29°; N10-N11-C12-C13 -116°; N11 on C12 axial; Cl15 on C14 equatorial | 0.05
- 3: C1-C2-C4-C5 113°; C8-C9-N10-N11 33°; N10-N11-C12-C13 -111°; N11 on C12 axial; Cl15 on C14 equatorial | 0.12
- 4: C1-C2-C4-C5 -121°; C8-C9-N10-N11 26°; N10-N11-C12-C13 -113°; N11 on C12 equatorial; Cl15 on C14 axial | 0.48